Computed heats of reaction (isolated molecules, 298.15 K, ±3 kJ/mol)

reaction: type | heat of reaction (kJ/mol)
NC(C=O)C(=O)NCC(F)(F)F + methane, C ⇌ acetaldehyde, CC=O + NCC(=O)NCC(F)(F)F: exchange of groups with methane | 23
NC(C=O)C(=O)NCC(F)(F)F + hydrogen cyanide, C#N ⇌ N#CC(O)C(N)C(=O)NCC(F)(F)F: addition of hydrogen cyanide to the carbonyl group | -54